## Calculated geometry and vibrations (gas phase, Å, at the energy minimum)

### COC/C=C\C=N\c1ccc(Cl)cc1, C11H12ClNO

26
COC/C=C\C=N\c1ccc(Cl)cc1 C11H12ClNO
C 0.768 4.212 2.339
O 0.639 3.982 0.955
C 1.144 2.715 0.596
C 1.035 2.586 -0.887
C 0.647 1.504 -1.577
C 0.226 0.243 -0.991
N -0.086 -0.747 -1.741
C -0.538 -1.925 -1.117
C -0.097 -3.146 -1.629
C -0.503 -4.340 -1.053
C -1.384 -4.312 0.021
Cl -1.910 -5.801 0.731
C -1.864 -3.110 0.521
C -1.437 -1.918 -0.049
H 0.205 3.472 2.917
H 0.369 5.201 2.540
H 1.816 4.175 2.649
H 0.598 1.927 1.123
H 2.199 2.639 0.896
H 1.323 3.476 -1.432
H 0.636 1.532 -2.658
H 0.191 0.156 0.098
H 0.576 -3.143 -2.474
H -0.153 -5.287 -1.435
H -2.568 -3.111 1.340
H -1.829 -0.979 0.317

Frequencies (harmonic, cm-1): 25, 31, 46, 70, 87, 148, 178, 181, 230, 254, 277, 291, 365, 384, 420, 454, 461, 526, 535, 621, 645, 701, 727, 765, 831, 847, 860, 958, 978, 985, 993, 998, 1020, 1031, 1038, 1117, 1121, 1165, 1174, 1186, 1190, 1231, 1239, 1255, 1278, 1300, 1321, 1355, 1406, 1432, 1451, 1481, 1500, 1508, 1521, 1524, 1615, 1638, 1651, 1702, 2968, 2996, 3026, 3052, 3061, 3147, 3172, 3190, 3193, 3202, 3213, 3217
Zero-point energy: 5.626 eV
Entropy at 298.15 K (vibrations below 60 cm^-1 counted as 60): 500.7 J/(mol K)
Rotational constants (GHz): 1.445, 0.184, 0.167

### COC(=O)c1nccc2c(C(F)(F)F)cncc12, C11H7F3N2O2

25
COC(=O)c1nccc2c(C(F)(F)F)cncc12 C11H7F3N2O2
C 3.914 -0.525 -2.566
O 3.111 -0.117 -1.450
C 1.917 -0.696 -1.398
O 1.500 -1.476 -2.220
C 1.139 -0.273 -0.181
N 1.844 -0.101 0.913
C 1.180 0.218 2.050
C -0.176 0.386 2.126
C -0.947 0.224 0.953
C -2.358 0.387 0.876
C -3.150 0.744 2.098
F -4.452 0.852 1.841
F -2.751 1.912 2.623
F -3.011 -0.177 3.062
C -2.988 0.216 -0.326
N -2.347 -0.106 -1.479
C -1.047 -0.272 -1.429
C -0.277 -0.124 -0.240
H 4.843 0.024 -2.467
H 3.415 -0.277 -3.499
H 4.091 -1.596 -2.527
H 1.798 0.338 2.929
H -0.637 0.642 3.067
H -4.058 0.338 -0.404
H -0.555 -0.541 -2.351

Frequencies (harmonic, cm-1): 35, 48, 58, 113, 118, 150, 164, 166, 187, 221, 266, 308, 328, 345, 357, 394, 459, 468, 504, 529, 550, 593, 609, 627, 695, 710, 771, 790, 813, 819, 863, 869, 887, 944, 996, 998, 1003, 1066, 1107, 1144, 1175, 1183, 1185, 1209, 1232, 1250, 1267, 1322, 1347, 1361, 1389, 1430, 1450, 1462, 1485, 1498, 1506, 1536, 1596, 1637, 1658, 1776, 3068, 3150, 3188, 3194, 3214, 3219, 3231
Zero-point energy: 4.667 eV
Entropy at 298.15 K (vibrations below 60 cm^-1 counted as 60): 512.2 J/(mol K)
Rotational constants (GHz): 1.038, 0.236, 0.202

### C[Si](C)(C)/C=C/OCC=O, C7H14O2Si

24
C[Si](C)(C)/C=C/OCC=O C7H14O2Si
C -0.804 1.798 1.935
Si -0.797 1.096 0.205
C -0.099 2.368 -0.971
C -2.536 0.645 -0.305
C 0.276 -0.420 0.166
C -0.199 -1.619 -0.196
O 0.469 -2.802 -0.275
C 1.837 -2.753 0.065
C 2.649 -2.022 -0.984
O 3.776 -1.643 -0.791
H 0.207 2.044 2.264
H -1.221 1.084 2.646
H -1.400 2.711 1.984
H -0.118 2.005 -1.999
H -0.672 3.296 -0.930
H 0.936 2.607 -0.721
H -3.174 1.530 -0.281
H -2.975 -0.095 0.366
H -2.569 0.245 -1.319
H 1.321 -0.324 0.442
H -1.231 -1.775 -0.482
H 2.001 -2.299 1.044
H 2.177 -3.787 0.096
H 2.144 -1.891 -1.957

Frequencies (harmonic, cm-1): 29, 48, 78, 114, 147, 157, 175, 184, 192, 194, 202, 220, 270, 307, 330, 381, 483, 579, 640, 677, 702, 703, 741, 758, 762, 822, 825, 863, 865, 904, 992, 998, 1058, 1115, 1180, 1263, 1287, 1288, 1290, 1296, 1352, 1378, 1408, 1458, 1460, 1462, 1471, 1472, 1475, 1479, 1642, 1788, 2945, 3026, 3026, 3027, 3052, 3108, 3109, 3110, 3112, 3113, 3114, 3115, 3145, 3195
Zero-point energy: 5.341 eV
Entropy at 298.15 K (vibrations below 60 cm^-1 counted as 60): 487.7 J/(mol K)
Rotational constants (GHz): 1.756, 0.544, 0.487

### C[Si](C)(C)/C=C\OCC=O, C7H14O2Si

24
C[Si](C)(C)/C=C\OCC=O C7H14O2Si
C -0.751 1.823 0.321
Si -0.158 0.392 1.366
C -1.569 -0.792 1.668
C 0.505 1.025 2.992
C 1.242 -0.480 0.491
C 1.140 -1.050 -0.710
O -0.054 -1.091 -1.379
C 0.062 -1.330 -2.765
C 0.514 -0.092 -3.512
O 0.823 -0.110 -4.675
H -1.556 2.364 0.821
H 0.058 2.528 0.127
H -1.129 1.467 -0.637
H -1.256 -1.624 2.299
H -1.932 -1.201 0.725
H -2.401 -0.287 2.163
H 1.341 1.708 2.839
H 0.855 0.203 3.619
H -0.267 1.561 3.547
H 2.224 -0.550 0.945
H 1.961 -1.541 -1.226
H -0.928 -1.607 -3.125
H 0.748 -2.153 -2.981
H 0.528 0.837 -2.914

Frequencies (harmonic, cm-1): 20, 29, 54, 89, 98, 149, 164, 167, 169, 176, 209, 219, 228, 313, 356, 419, 508, 598, 672, 677, 695, 704, 715, 723, 745, 776, 793, 865, 865, 877, 954, 991, 1053, 1116, 1155, 1224, 1282, 1286, 1293, 1302, 1353, 1396, 1408, 1457, 1462, 1463, 1468, 1471, 1472, 1480, 1654, 1788, 2940, 3027, 3028, 3029, 3042, 3110, 3110, 3111, 3112, 3114, 3117, 3122, 3124, 3166
Zero-point energy: 5.316 eV
Entropy at 298.15 K (vibrations below 60 cm^-1 counted as 60): 497.9 J/(mol K)
Rotational constants (GHz): 2.229, 0.502, 0.488